Computed geometry of CP(C)[C@](C)(c1ncc(C#CO)nn1)S(C)(=O)=O, C10H14N3O3PS (isolated molecules, Å, at the energy minimum)

32
CP(C)[C@](C)(c1ncc(C#CO)nn1)S(C)(=O)=O C10H14N3O3PS
C -2.733 1.410 0.488
H 1.262 0.237 -2.169
H 1.091 0.381 2.555
N 0.781 -1.420 0.766
O -0.904 -6.611 -1.891
O -1.149 2.845 1.941
H 1.219 -3.432 0.706
S -1.363 1.465 1.599
H -2.978 0.381 0.253
H 2.210 0.830 1.274
H 2.275 3.118 0.270
H 1.521 4.118 -0.983
C 1.667 1.121 -1.679
C -0.604 -4.241 -1.130
H -2.494 1.972 -0.409
H 2.075 1.774 -2.451
H -3.532 1.891 1.049
C -0.772 -5.369 -1.513
C 0.135 0.943 0.700
P 0.330 2.053 -0.830
C 1.325 3.436 -0.155
C -0.389 -2.918 -0.651
C 1.254 1.074 1.734
O -1.591 0.501 2.639
C -0.023 -0.484 0.239
C 0.592 -2.642 0.314
N -1.140 -1.933 -1.154
H 2.477 0.831 -1.009
H 0.743 3.966 0.596
H -1.628 -6.682 -2.521
H 1.287 2.087 2.124
N -0.943 -0.702 -0.701

Rotational constants (GHz): 0.689, 0.196, 0.177